Proton affinities, computed (gas phase, 298.15 K, ±2 kJ/mol)

**CC(=O)NC(C)(C)CCc1ccccc1**

ion formed                    atom  proton affinity (kJ/mol)
CC(=[OH+])NC(C)(C)CCc1ccccc1  O     933

**CC(=O)NC(C)(C)CF**

ion formed            atom  proton affinity (kJ/mol)
CC(=[OH+])NC(C)(C)CF  O     898

**CC(=O)NC(C)(C)COC(C)=O**

ion formed                  atom  proton affinity (kJ/mol)
CC(=O)OCC(C)(C)NC(C)=[OH+]  O     929
CC(=O)NC(C)(C)COC(C)=[OH+]  O     870